Enthalpies of isomers (computed, gas phase, 298.15 K):

C6H9ClO (±1.5 kJ/mol):

| isomer | ΔH relative to the lowest isomer listed (kJ/mol) |
| --- | --- |
| O=C1CCC(Cl)CC1 | 0.0 |
| O=CC1(Cl)CCCC1 | 43.4 |
| CC(=O)[C@@H]1C[C@H](Cl)C1 | 90.8 |

C13H19N3O2 (±1.2 kJ/mol):

| isomer | ΔH relative to the lowest isomer listed (kJ/mol) |
| --- | --- |
| C=Cc1cc(CN[C@H]2CC[C@H](C(N)=O)NC2)co1 | 1.9 |
| C=Cc1cc(CN[C@H]2CC[C@@H](C(N)=O)NC2)co1 | 0.0 |

C12H16 (±0.9 kJ/mol):

| isomer | ΔH relative to the lowest isomer listed (kJ/mol) |
| --- | --- |
| C#CC/C(=C/C1CCC1)C1CC1 | 0.6 |
| C#CC/C(=C\C1CCC1)C1CC1 | 0.0 |

C6H15FO2Si (±1.9 kJ/mol):

| isomer | ΔH relative to the lowest isomer listed (kJ/mol) |
| --- | --- |
| C[Si](C)(C)COCOCF | 103.7 |
| CO[C@](O)(F)C[Si](C)(C)C | 0.0 |

C8H6F2N2O2 (±1 kJ/mol):

| isomer | ΔH relative to the lowest isomer listed (kJ/mol) |
| --- | --- |
| NC(=O)c1c(/C=N/O)ccc(F)c1F | 0.0 |
| NC(=O)c1c(/C=N\O)ccc(F)c1F | 10.7 |

C5H9NO2S (±0.8 kJ/mol):

| isomer | ΔH relative to the lowest isomer listed (kJ/mol) |
| --- | --- |
| NC/C=C\C(=O)OCS | 7.2 |
| NC/C=C/C(=O)OCS | 0.0 |

C9H16N2O (±0.9 kJ/mol):

| isomer | ΔH relative to the lowest isomer listed (kJ/mol) |
| --- | --- |
| C=C[C@H]1CNC[C@H](NC(C)=O)C1 | 7.1 |
| C=C[C@H]1CNC[C@@H](NC(C)=O)C1 | 0.0 |

C11H9F5 (±1.1 kJ/mol):

| isomer | ΔH relative to the lowest isomer listed (kJ/mol) |
| --- | --- |
| FC(F)C/C=C\c1ccc(C(F)(F)F)cc1 | 8.5 |
| FC(F)C/C=C/c1ccc(C(F)(F)F)cc1 | 0.0 |